## Conformers, calculated (gas phase, atoms numbered as in the SMILES, hydrogens last, machine-learned potential, ±0.4 kJ/mol)

### CC(=O)[C@H]1C[C@H](S)S[C@@H]2CSCC[C@H]21

conformer	shape	energy above the lowest (kJ/mol)
1	C1-C2-C4-C5 105°; C5-C6-S7-H22 175°; C2 on C4 axial; S7 on C6 equatorial; C10 on C9 equatorial; C13 on C14 equatorial; S8 on C9 equatorial; C4 on C14 equatorial	0.0
2	C1-C2-C4-C5 113°; C5-C6-S7-H22 80°; C2 on C4 axial; S7 on C6 equatorial; C10 on C9 equatorial; C13 on C14 equatorial; S8 on C9 equatorial; C4 on C14 equatorial	6.2
3	C1-C2-C4-C5 -47°; C5-C6-S7-H22 -60°; C2 on C4 axial; S7 on C6 equatorial; C10 on C9 equatorial; C13 on C14 equatorial; S8 on C9 equatorial; C4 on C14 equatorial	13.9
4	C1-C2-C4-C5 159°; C5-C6-S7-H22 -75°	20.0
5	C1-C2-C4-C5 -26°; C5-C6-S7-H22 75°	29.2

### CC(=O)[C@H]1C[C@H](S)S[C@@H]2CSCC[C@@H]21

conformer	shape	energy above the lowest (kJ/mol)
1	C1-C2-C4-C5 94°; C5-C6-S7-H22 -173°	0.0
2	C1-C2-C4-C5 150°; C5-C6-S7-H22 -61°	3.0
3	C1-C2-C4-C5 83°; C5-C6-S7-H22 77°	4.7
4	C1-C2-C4-C5 -54°; C5-C6-S7-H22 -176°	6.9
5	C1-C2-C4-C5 153°; C5-C6-S7-H22 74°	10.1